Calculated isomers of C12H22FN3O6S2 (gas phase, 298.15 K, ±0.3 kcal/mol)

isomer: enthalpy above the lowest of these (kcal/mol)
COC(=O)[C@@H]1CN[C@H](F)[C@H]1NS(=O)(=O)C1(S(N)(=O)=O)CCCCC1: 0.2
COC(=O)[C@@H]1CN[C@H](F)[C@@H]1NS(=O)(=O)C1(S(N)(=O)=O)CCCCC1: 0.5
COC(=O)[C@@H]1CN[C@@H](F)[C@@H]1NS(=O)(=O)C1(S(N)(=O)=O)CCCCC1: 0.0
COC(=O)[C@@H]1CN[C@@H](F)[C@H]1NS(=O)(=O)C1(S(N)(=O)=O)CCCCC1: 0.2